Geometry (computed, isolated molecules, Å, at the energy minimum)

**O=C(O)CC(=O)c1cccc(Br)c1, C9H7BrO3**

Rotational constants (GHz): 1.655, 0.217, 0.192

20
O=C(O)CC(=O)c1cccc(Br)c1 C9H7BrO3
H 1.24 3.94 -1.07
O -2.66 -3.56 0.26
C 0.98 2.93 -0.78
H -1.51 0.66 -1.01
C -0.24 2.37 -1.12
H 0.08 -3.15 1.40
C -0.56 1.08 -0.73
C -1.27 -1.66 0.10
H 2.29 0.31 0.95
O -0.70 -3.73 1.29
C 1.89 2.18 -0.03
C 1.59 0.89 0.37
H -2.07 -1.02 0.47
O 0.90 -1.67 1.12
H -0.95 2.95 -1.70
C 0.07 -1.05 0.47
C 0.35 0.33 0.02
H -1.37 -1.66 -0.99
Br 3.55 2.94 0.44
C -1.60 -3.08 0.56

**SC1C=CC=C1, C5H6S**

Rotational constants (GHz): 6.834, 2.201, 1.838

12
SC1C=CC=C1 C5H6S
H 1.76 0.96 1.00
C -0.39 0.86 0.27
H 1.83 -1.65 0.59
S -0.36 2.21 -0.95
C 0.96 0.33 0.63
C -0.32 -1.43 -0.10
H -2.15 -0.33 -0.55
H 0.27 1.51 -1.90
C 0.99 -0.99 0.42
H -0.57 -2.44 -0.36
H -0.89 1.31 1.14
C -1.13 -0.36 -0.19